## Reaction thermochemistry, computed (isolated molecules, 298.15 K, from a machine-learned potential, ±3 kJ/mol)

| reaction | heat of reaction (kJ/mol) | Gibbs energy of reaction (kJ/mol) |
| --- | --- | --- |
| NCN1CC(F)CC1=O + ClCl → NCN1CC(F)C(Cl)C1=O + Cl | -107 | -105 |
| NCN1CC(F)CC1=O + ClCl → NC(Cl)N1CC(F)CC1=O + Cl | -141 | -136 |
| NC(=O)CNC(=O)c1cccc(C2CC2)c1 + ClCl → NC(=O)CNC(=O)c1ccc(Cl)c(C2CC2)c1 + Cl | -119 | -117 |
| NC(=O)CNC(=O)c1cccc(C2CC2)c1 + O[N+](=O)[O-] → NC(=O)CNC(=O)c1cccc(C2CC2)c1[N+](=O)[O-] + O | -100 | -94 |
| NC(=O)CNC(=O)c1cccc(C2CC2)c1 + [H][H] → CCCc1cccc(C(=O)NCC(N)=O)c1 | -148 | -115 |
| NC(=O)CNC(=O)c1cccc(C2CC2)c1 + C → Cc1cccc(C2CC2)c1 + NC(=O)CNC=O | 40 | 25 |
| NC(=O)CNC(=O)c1cccc(C2CC2)c1 + ClCl → NC(=O)CNC(=O)c1cccc(C2(Cl)CC2)c1 + Cl | -116 | -113 |
| NC(=O)CNC(=O)c1cccc(C2CC2)c1 + [H][H] → CC(C)c1cccc(C(=O)NCC(N)=O)c1 | -152 | -119 |
| NC(=O)CNC(=O)c1cccc(C2CC2)c1 + ClCl → NC(=O)CNC(=O)c1cccc(C2CC2)c1Cl + Cl | -107 | -104 |
| NC(=O)CNC(=O)c1cccc(C2CC2)c1 + C → CCNC(=O)c1cccc(C2CC2)c1 + NC=O | 42 | 28 |
| CC(C)c1cc(S)cc(N(C)C)c1 + ClCl → CC(C)c1cc(S)cc(N(C)C)c1Cl + Cl | -111 | -105 |
| CC(C)c1cc(S)cc(N(C)C)c1 + ClCl → CN(C)c1cc(S)cc(C(C)(C)Cl)c1 + Cl | -130 | -125 |
| CC(C)c1cc(S)cc(N(C)C)c1 + O[N+](=O)[O-] → CC(C)c1cc(S)cc(N(C)C)c1[N+](=O)[O-] + O | -103 | -95 |
| CC(C)c1cc(S)cc(N(C)C)c1 + ClCl → CC(C)c1cc(N(C)C)cc(S)c1Cl + Cl | -121 | -116 |
| CC(C)c1cc(S)cc(N(C)C)c1 + ClCl → CC(C)c1cc(S)cc(N(C)CCl)c1 + Cl | -139 | -135 |
| CC(C)c1cc(S)cc(N(C)C)c1 + O[N+](=O)[O-] → CC(C)c1cc(N(C)C)cc(S)c1[N+](=O)[O-] + O | -115 | -106 |
| CC(C)c1cc(S)cc(N(C)C)c1 + C → CC + CCc1cc(S)cc(N(C)C)c1 | 16 | 11 |
| O=[N+]([O-])N1CCC(O)CC1 + ClCl → O=[N+]([O-])N1CCC(O)C(Cl)C1 + Cl | -128 | -126 |
| O=[N+]([O-])N1CCC(O)CC1 → O=[N+]([O-])N1CC=CCC1 + O | 49 | -1 |
| O=[N+]([O-])N1CCC(O)CC1 → O=C1CCN([N+](=O)[O-])CC1 + [H][H] | 69 | 31 |
| O=[N+]([O-])N1CCC(O)CC1 + ClCl → O=[N+]([O-])N1CCC(O)(Cl)CC1 + Cl | -148 | -144 |